# Conformers of COC(=O)CC(=O)OC(=O)CC(C)(C)C, computed (gas phase, atoms numbered as in the SMILES, hydrogens last, ±0.1 kcal/mol)

| conformer | shape | relative energy (kcal/mol) |
| --- | --- | --- |
| 1 | C1-O2-C3-O4 1°; O2-C3-C5-C6 170°; C3-C5-C6-O7 137°; C5-C6-O8-C9 -22°; C6-O8-C9-O10 -26° | 0.00 |
| 2 | C1-O2-C3-O4 0°; O2-C3-C5-C6 172°; C3-C5-C6-O7 102°; C5-C6-O8-C9 168°; C6-O8-C9-O10 122° | 0.48 |
| 3 | C1-O2-C3-O4 0°; O2-C3-C5-C6 177°; C3-C5-C6-O7 99°; C5-C6-O8-C9 168°; C6-O8-C9-O10 120° | 0.48 |
| 4 | C1-O2-C3-O4 -1°; O2-C3-C5-C6 178°; C3-C5-C6-O7 100°; C5-C6-O8-C9 169°; C6-O8-C9-O10 111° | 1.11 |
| 5 | C1-O2-C3-O4 -1°; O2-C3-C5-C6 176°; C3-C5-C6-O7 103°; C5-C6-O8-C9 170°; C6-O8-C9-O10 113° | 1.11 |